**Calculated vibrations (gas phase, harmonic)**

CSCC(=O)B(O)O, C3H7BO3S:

Vibrational wavenumbers, cm⁻¹: 59, 70, 93, 141, 164, 204, 278, 338, 396, 440, 525, 593, 667, 677, 696, 740, 785, 896, 986, 1005, 1018, 1049, 1106, 1194, 1231, 1363, 1408, 1453, 1472, 1485, 1492, 1693, 3046, 3073, 3137, 3149, 3150, 3789, 3852
Zero-point energy: 69.9 kcal/mol
Entropy at 298.15 K (vibrations below 60 cm^-1 counted as 60): 406.5 J/(mol K)
Rotational constants (GHz): 2.665, 1.125, 0.952

NC(=O)[C@H]1CC[C@@H](C(F)(F)F)CC1, C8H12F3NO:

Vibrational wavenumbers, cm⁻¹: 23, 57, 61, 149, 173, 196, 259, 267, 288, 322, 362, 395, 408, 453, 465, 527, 551, 563, 575, 655, 704, 712, 803, 808, 854, 892, 931, 940, 957, 1026, 1063, 1084, 1103, 1116, 1117, 1165, 1183, 1187, 1236, 1255, 1294, 1298, 1322, 1331, 1343, 1366, 1379, 1388, 1399, 1424, 1436, 1482, 1496, 1500, 1516, 1628, 1763, 3021, 3030, 3033, 3039, 3046, 3067, 3088, 3104, 3105, 3123, 3602, 3739
Zero-point energy: 127.6 kcal/mol
Entropy at 298.15 K (vibrations below 60 cm^-1 counted as 60): 457.6 J/(mol K)
Rotational constants (GHz): 1.560, 0.453, 0.443

NC(=O)[C@H]1CC[C@H](C(F)(F)F)CC1, C8H12F3NO:

Vibrational wavenumbers, cm⁻¹: 26, 55, 71, 130, 166, 170, 212, 230, 231, 282, 348, 397, 418, 456, 464, 504, 563, 573, 593, 637, 706, 764, 797, 809, 866, 920, 921, 935, 995, 1033, 1054, 1078, 1084, 1122, 1123, 1160, 1180, 1214, 1251, 1252, 1294, 1297, 1318, 1325, 1342, 1368, 1374, 1388, 1391, 1432, 1437, 1494, 1498, 1504, 1514, 1627, 1763, 3015, 3035, 3037, 3042, 3044, 3051, 3089, 3093, 3101, 3104, 3608, 3752
Zero-point energy: 127.4 kcal/mol
Entropy at 298.15 K (vibrations below 60 cm^-1 counted as 60): 464.5 J/(mol K)
Rotational constants (GHz): 2.071, 0.358, 0.346